## Computed enthalpies of isomers (gas phase, 298.15 K)

### C7H15PS (±0.018 eV)

isomer	enthalpy above the lowest of these (eV)
C=CCCSCP(C)C	0.000
CS[C@@H]1CC[C@H]1P(C)C	0.075

### C6H14FP (±0.016 eV)

isomer	enthalpy above the lowest of these (eV)
CCC[C@@H](F)P(C)C	0.000
CP(C)CCCCF	0.042

### C11H17NO2 (±0.01 eV)

isomer	enthalpy above the lowest of these (eV)
C=C[C@@H](CC(C)=O)C[C@H](C=C)C(N)=O	0.000
C=C[C@@H](CC(C)=O)C[C@@H](C=C)C(N)=O	0.028

### C12H16N4O (±0.012 eV)

isomer	enthalpy above the lowest of these (eV)
OCN1C[C@@]2(C#Cc3cn[nH]n3)CCCC[C@@H]12	0.000
OCN1C[C@@]2(C#Cc3cn[nH]n3)CCCC[C@H]12	0.421

### C11H19NO (±0.01 eV)

isomer	enthalpy above the lowest of these (eV)
C1CC[C@@H]2NC[C@H]3OCC[C@@]23CC1	0.000
C1CC[C@@H]2NC[C@@H]3OCC[C@]23CC1	0.005
C1CC[C@@H]2NC[C@@H]3OCC[C@@]23CC1	0.721
C1CC[C@@H]2NC[C@H]3OCC[C@]23CC1	1.206

### C7H9ClO2 (±0.009 eV)

isomer	enthalpy above the lowest of these (eV)
O=C[C@@H]1CCC(=O)[C@@H](Cl)C1	0.000
O=C[C@@H]1CCC(=O)[C@H](Cl)C1	0.019